Computed vibrations (isolated molecules, harmonic):

NC(=O)[C@]1(Cl)[C@H](S)CCC[C@H](Cl)C[C@@H]1[N+](=O)[O-], C9H14Cl2N2O3S

Vibrational wavenumbers, cm⁻¹: 39, 58, 69, 78, 117, 130, 146, 162, 192, 211, 216, 237, 240, 276, 285, 301, 328, 337, 370, 372, 381, 406, 425, 447, 495, 538, 592, 613, 676, 710, 720, 751, 773, 799, 813, 830, 874, 882, 914, 933, 970, 990, 1039, 1061, 1072, 1092, 1106, 1116, 1143, 1171, 1201, 1212, 1246, 1261, 1282, 1313, 1316, 1335, 1349, 1377, 1381, 1392, 1404, 1410, 1420, 1422, 1489, 1493, 1497, 1540, 1617, 1623, 1756, 2711, 3031, 3038, 3062, 3067, 3080, 3084, 3088, 3091, 3122, 3163, 3195, 3609, 3747
Zero-point energy: 150.0 kcal/mol
Entropy at 298.15 K (vibrations below 60 cm^-1 counted as 60): 558.1 J/(mol K)
Rotational constants (GHz): 0.461, 0.310, 0.237

NC(=O)[C@]1(Cl)CCC[C@H](NS(=O)(=O)c2ncccn2)C[C@@H]1CO, C13H19ClN4O4S

Vibrational wavenumbers, cm⁻¹: 2, 37, 40, 49, 70, 93, 109, 114, 124, 136, 157, 182, 212, 225, 243, 263, 274, 288, 307, 319, 323, 329, 350, 377, 386, 400, 400, 413, 432, 452, 470, 475, 482, 520, 558, 584, 602, 614, 624, 636, 692, 765, 780, 786, 805, 824, 838, 875, 879, 930, 943, 970, 992, 1008, 1010, 1017, 1031, 1067, 1078, 1093, 1102, 1104, 1110, 1117, 1118, 1143, 1164, 1170, 1187, 1202, 1211, 1240, 1251, 1261, 1278, 1300, 1302, 1308, 1338, 1354, 1364, 1377, 1381, 1389, 1397, 1404, 1413, 1422, 1434, 1456, 1467, 1478, 1490, 1498, 1500, 1523, 1535, 1604, 1610, 1620, 1746, 3014, 3027, 3038, 3050, 3053, 3057, 3061, 3088, 3093, 3100, 3106, 3107, 3182, 3189, 3225, 3602, 3602, 3741, 3748
Zero-point energy: 210.9 kcal/mol
Entropy at 298.15 K (vibrations below 60 cm^-1 counted as 60): 646.2 J/(mol K)
Rotational constants (GHz): 0.413, 0.134, 0.116